Calculated positions (Å), a relaxed molecule. Atoms in the order of the SMILES, hydrogens last

atom x y z
O1 -3.37 -2.24 0.72
C2 -2.21 -1.96 0.90
C3 -1.73 -0.63 1.43
C4 -0.80 0.01 0.43
C5 -1.33 0.64 -0.70
C6 -0.48 1.19 -1.65
C7 0.90 1.12 -1.48
C8 1.43 0.49 -0.36
C9 2.92 0.45 -0.19
F10 3.28 -0.36 0.88
C11 0.58 -0.06 0.59
H12 -1.41 -2.68 0.66
H13 -2.60 -0.01 1.63
H14 -1.20 -0.81 2.36
H15 -2.40 0.69 -0.83
H16 -0.89 1.68 -2.52
H17 1.56 1.55 -2.23
H18 3.40 0.04 -1.08
H19 3.33 1.44 0.01
H20 1.00 -0.54 1.46

SMILES: O=CCc1cccc(CF)c1